Geometry and vibrations (calculated, isolated molecules, Å, at the energy minimum)

CCC(F)(F)F, C3H5F3

11
CCC(F)(F)F C3H5F3
H 1.779 -0.330 0.065
C 0.953 -0.740 -0.511
H 1.305 -0.932 -1.521
F -1.773 1.392 0.781
H 0.663 -1.689 -0.066
F 0.196 1.100 1.607
H -1.055 -0.181 -1.111
H 0.061 1.176 -0.997
C -0.220 0.226 -0.544
F -1.169 -0.560 1.466
C -0.741 0.539 0.830

Frequencies (harmonic, cm-1): 103, 215, 227, 370, 414, 544, 555, 630, 803, 818, 1000, 1049, 1093, 1206, 1221, 1294, 1335, 1419, 1428, 1490, 1511, 1523, 3062, 3078, 3125, 3143, 3148
Zero-point energy: 51.2 kcal/mol
Entropy at 298.15 K (vibrations below 60 cm^-1 counted as 60): 325.4 J/(mol K)
Rotational constants (GHz): 5.262, 2.782, 2.756

N#CC[C@H](O)CC(=O)C[N+](=O)[O-], C6H8N2O4

20
N#CC[C@H](O)CC(=O)C[N+](=O)[O-] C6H8N2O4
O 1.045 -2.866 -1.248
N 1.813 -1.951 -0.994
C 0.000 0.034 -0.095
C 1.029 -0.481 0.871
H 1.797 -2.474 1.028
C 1.988 -1.586 0.434
H -1.414 2.067 -1.304
H 0.421 1.937 1.666
C -1.922 1.623 -0.447
C -2.820 0.567 -0.907
N -3.505 -0.300 -1.246
O 2.419 -1.278 -1.815
C -0.888 1.093 0.540
H -1.407 0.654 1.397
H -2.502 2.406 0.038
H 0.524 0.449 -0.962
O -0.142 2.222 0.940
O 1.147 -0.067 2.002
H -0.590 -0.813 -0.460
H 3.007 -1.236 0.562

Frequencies (harmonic, cm-1): 11, 43, 48, 76, 86, 113, 160, 203, 315, 359, 369, 405, 438, 457, 485, 503, 519, 572, 695, 779, 823, 847, 891, 953, 964, 974, 1053, 1085, 1132, 1158, 1190, 1220, 1265, 1292, 1327, 1342, 1364, 1409, 1415, 1436, 1447, 1455, 1482, 1615, 1770, 2301, 3029, 3036, 3074, 3079, 3111, 3128, 3186, 3804
Zero-point energy: 93.3 kcal/mol
Entropy at 298.15 K (vibrations below 60 cm^-1 counted as 60): 469.0 J/(mol K)
Rotational constants (GHz): 1.194, 0.595, 0.456

CSc1coc(O)n1, C4H5NO2S

13
CSc1coc(O)n1 C4H5NO2S
C -0.115 0.436 0.546
N 0.990 -0.080 -0.149
H -2.025 -2.606 1.180
C -0.236 1.751 0.272
H -0.588 -2.330 0.172
H -2.138 -1.547 -0.242
O 0.793 2.103 -0.582
H 2.874 0.152 -1.625
S -1.070 -0.505 1.655
C 1.442 0.952 -0.771
H -0.917 2.525 0.565
O 2.485 1.031 -1.587
C -1.495 -1.882 0.567

Frequencies (harmonic, cm-1): 58, 124, 156, 219, 296, 367, 428, 455, 499, 647, 728, 733, 751, 756, 975, 981, 992, 1002, 1118, 1174, 1231, 1255, 1354, 1473, 1494, 1501, 1589, 1664, 3056, 3152, 3160, 3315, 3823
Zero-point energy: 57.9 kcal/mol
Entropy at 298.15 K (vibrations below 60 cm^-1 counted as 60): 369.0 J/(mol K)
Rotational constants (GHz): 4.431, 1.070, 0.915

C#CCc1ccc(O)c(CO)c1C#C, C12H10O2

24
C#CCc1ccc(O)c(CO)c1C#C C12H10O2
H 3.400 0.031 -0.686
C -1.778 1.019 2.456
H 2.253 0.282 -2.782
H -2.349 -0.807 1.616
O 3.196 -0.572 -1.405
H 0.472 -2.870 2.889
C 0.554 0.520 -1.981
C -1.400 1.678 3.391
C -0.101 -0.488 0.114
H -1.067 2.255 4.217
H -0.761 2.004 -2.765
H 2.154 -1.843 -0.124
C -2.222 0.230 1.304
H -3.198 0.593 0.980
C 0.138 -1.416 1.178
H 1.875 -2.016 -1.857
O 1.394 0.653 -3.038
H -2.367 1.816 -0.883
C -1.255 0.310 0.148
C -0.589 1.310 -1.955
C 0.316 -2.193 2.086
C 0.806 -0.398 -0.955
C -1.480 1.196 -0.899
C 2.009 -1.294 -1.052

Frequencies (harmonic, cm-1): 33, 56, 92, 106, 141, 155, 201, 248, 296, 320, 330, 345, 385, 400, 404, 437, 486, 513, 570, 605, 623, 642, 646, 651, 663, 687, 715, 748, 808, 845, 891, 926, 950, 971, 982, 1043, 1053, 1174, 1203, 1211, 1219, 1276, 1298, 1325, 1346, 1374, 1396, 1410, 1475, 1490, 1511, 1518, 1642, 1650, 2158, 2175, 3052, 3064, 3097, 3119, 3182, 3210, 3459, 3465, 3656, 3826
Zero-point energy: 115.7 kcal/mol
Entropy at 298.15 K (vibrations below 60 cm^-1 counted as 60): 476.5 J/(mol K)
Rotational constants (GHz): 1.081, 0.515, 0.395

Cc1ccccc1CO[C@H]1CCc2ccccc2C1, C18H20O

39
Cc1ccccc1CO[C@H]1CCc2ccccc2C1 C18H20O
H 1.548 2.341 -3.027
C -2.550 -1.890 -0.574
C 1.521 2.175 -1.960
H -0.362 -2.803 1.590
H -1.616 0.586 -0.038
H -0.407 2.225 3.010
H -1.612 2.063 0.902
H -2.067 -1.753 -3.918
C -0.516 -1.803 -2.435
H 1.999 0.464 2.414
H 3.599 2.643 -1.659
H 0.134 0.782 3.868
H 1.442 -2.593 0.122
H -3.899 -1.848 -2.245
C -2.866 -1.846 -1.927
O -0.141 -0.830 1.806
H 3.519 2.227 0.771
H 1.897 -2.102 -1.513
C 2.623 2.111 0.174
C 1.259 -1.861 -0.665
H -3.343 -1.919 0.163
C 1.438 1.720 0.803
H 2.014 2.169 2.813
C 1.454 1.400 2.279
H 0.281 -1.773 -3.168
C 0.280 1.569 0.034
H -0.556 1.643 -1.935
H 1.556 -0.888 -0.274
C -0.185 -1.854 -1.082
H -1.876 -1.945 1.894
C -1.841 -1.794 -2.862
C 0.339 1.790 -1.343
C -1.027 1.167 0.669
H -1.791 0.222 2.449
C -0.819 0.410 1.975
C 2.671 2.341 -1.193
C 0.063 1.247 2.885
C -0.932 -1.908 1.338
C -1.226 -1.884 -0.141

Frequencies (harmonic, cm-1): 13, 40, 61, 78, 107, 121, 160, 194, 214, 254, 271, 290, 333, 350, 388, 407, 426, 440, 452, 492, 508, 517, 528, 572, 595, 635, 699, 719, 734, 739, 751, 760, 772, 816, 844, 860, 879, 883, 904, 946, 953, 962, 976, 996, 998, 1001, 1010, 1018, 1056, 1062, 1069, 1078, 1105, 1129, 1138, 1144, 1172, 1175, 1182, 1210, 1214, 1216, 1237, 1246, 1260, 1284, 1293, 1319, 1328, 1337, 1356, 1371, 1379, 1387, 1403, 1412, 1420, 1474, 1476, 1480, 1485, 1490, 1496, 1500, 1501, 1529, 1531, 1626, 1628, 1654, 1654, 2993, 3002, 3020, 3039, 3040, 3045, 3074, 3078, 3099, 3109, 3109, 3124, 3163, 3163, 3166, 3170, 3186, 3188, 3202, 3203
Zero-point energy: 210.6 kcal/mol
Entropy at 298.15 K (vibrations below 60 cm^-1 counted as 60): 529.2 J/(mol K)
Rotational constants (GHz): 0.586, 0.348, 0.269

OC[C@H](Br)CCCCl, C5H10BrClO

18
OC[C@H](Br)CCCCl C5H10BrClO
H -1.233 -0.219 -0.482
C -0.294 -0.273 0.074
H 1.524 -1.428 0.057
Br 0.671 1.737 -1.733
H -1.030 -2.679 -1.058
Cl -0.424 -3.322 1.111
H 1.341 1.072 0.545
C 0.348 1.098 0.101
C -0.510 2.127 0.806
H 0.858 -1.105 -1.538
H -0.671 1.782 1.828
H -0.544 -0.531 1.106
H 0.275 3.703 0.019
C 0.594 -1.360 -0.510
H -1.484 2.188 0.310
C -0.076 -2.717 -0.539
H 0.556 -3.463 -1.008
O 0.101 3.390 0.911

Frequencies (harmonic, cm-1): 34, 70, 106, 124, 154, 215, 246, 318, 382, 397, 404, 546, 565, 685, 783, 872, 941, 1008, 1028, 1064, 1100, 1116, 1119, 1160, 1200, 1235, 1272, 1285, 1320, 1349, 1361, 1396, 1422, 1434, 1478, 1492, 1495, 1504, 3017, 3029, 3043, 3070, 3085, 3086, 3097, 3110, 3152, 3801
Zero-point energy: 93.2 kcal/mol
Entropy at 298.15 K (vibrations below 60 cm^-1 counted as 60): 423.9 J/(mol K)
Rotational constants (GHz): 2.011, 0.452, 0.378